Bond lengths and angles of C#CCc1cccc(/C=C\C(N)=O)c1, computed (isolated molecules, atoms numbered as in the SMILES, hydrogens last)

| bond | length (Å) |
| --- | --- |
| C1#C2 | 1.205 |
| C2-C3 | 1.459 |
| C3-C4 | 1.516 |
| C4:C5 | 1.391 |
| C5:C6 | 1.393 |
| C6:C7 | 1.387 |
| C7:C8 | 1.399 |
| C8-C9 | 1.473 |
| C9=C10 | 1.339 |
| C10-C11 | 1.494 |
| C11-N12 | 1.360 |
| C11=O13 | 1.217 |
| C8:C14 | 1.395 |
| C14:C4 | 1.394 |

| angle | value (degrees) |
| --- | --- |
| C1-C2-C3 | 179.7 |
| C2-C3-C4 | 114.8 |
| C3-C4-C5 | 122.6 |
| C3-C4-C14 | 118.2 |
| C5-C4-C14 | 119.2 |
| C4-C5-C6 | 120.1 |
| C5-C6-C7 | 120.4 |
| C6-C7-C8 | 120.2 |
| C7-C8-C9 | 119.6 |
| C7-C8-C14 | 118.8 |
| C9-C8-C14 | 121.6 |
| C8-C9-C10 | 127.1 |
| C9-C10-C11 | 126.9 |
| C10-C11-N12 | 116.0 |